## Computed geometry (gas phase, Å, at the energy minimum)

14
C3H8O2Si
C -1.4713 0.1912 1.5704
H -1.4675 0.5175 -0.5112
H -0.4665 1.6303 0.3986
O -1.1529 -0.7409 2.2730
Si 1.3746 0.1804 -1.5461
H 1.1592 -0.2016 0.8796
H 1.8027 1.5909 -1.4274
H 2.5530 -0.6813 -1.7367
C -0.7461 0.5754 0.3107
C 0.4668 -0.3026 0.0350
O 0.0871 -1.6686 -0.1225
H -0.2523 -1.9556 0.7318
H -2.3430 0.8125 1.8383
H 0.4562 0.0525 -2.6937

Structure: O=CC[C@@H](O)[SiH3]